Isomers (computed, isolated molecules, 298.15 K, machine-learned potential, ±0.2 kcal/mol)

C8H9NO3S

| isomer | enthalpy above the lowest of these (kcal/mol) |
| --- | --- |
| O=C(O)[C@H](N[C@@H]1CO1)c1cccs1 | 1.7 |
| O=C(O)[C@H](N[C@H]1CO1)c1cccs1 | 0.0 |

C7H11NO3

| isomer | enthalpy above the lowest of these (kcal/mol) |
| --- | --- |
| CC(=O)N[C@H]1CC[C@H]1C(=O)O | 1.6 |
| CC(=O)N[C@H]1CC[C@@H]1C(=O)O | 0.0 |